Computed bond dissociation enthalpies (gas phase, 298.15 K, ±2 kJ/mol)

**O=C(Cc1ccccc1)OCF**

| bond | radicals formed | bond dissociation enthalpy (kJ/mol) |
| --- | --- | --- |
| C-C | O=[C]OCF + [CH2]c1ccccc1 (benzyl radical) | 338 |
| C-C | [CH2]C(=O)OCF + [c]1ccccc1 (phenyl radical) | 411 |
| C-O | O=[C]Cc1ccccc1 + [O]CF | 395 |
| C-O | [O]C(=O)Cc1ccccc1 + [CH2]F | 392 |
| C-F | [CH2]OC(=O)Cc1ccccc1 + [F] (fluorine atom) | 481 |
| C-H | O=C([CH]c1ccccc1)OCF + [H] (hydrogen atom) | 351 |
| C-H | O=C(Cc1[c]cccc1)OCF + [H] (hydrogen atom) | 473 |
| C-H | O=C(Cc1c[c]ccc1)OCF + [H] (hydrogen atom) | 472 |
| C-H | O=C(Cc1cc[c]cc1)OCF + [H] (hydrogen atom) | 473 |
| C-H | O=C(Cc1ccccc1)O[CH]F + [H] (hydrogen atom) | 425 |

**O=C(Cc1ccccc1)OCS**

| bond | radicals formed | bond dissociation enthalpy (kJ/mol) |
| --- | --- | --- |
| C-C | O=[C]OCS + [CH2]c1ccccc1 (benzyl radical) | 341 |
| C-C | [CH2]C(=O)OCS + [c]1ccccc1 (phenyl radical) | 411 |
| C-O | O=[C]Cc1ccccc1 + [O]CS | 416 |
| C-O | [O]C(=O)Cc1ccccc1 + [CH2]S | 348 |
| C-S | [CH2]OC(=O)Cc1ccccc1 + [SH] (sulfanyl radical) | 313 |
| C-H | O=C([CH]c1ccccc1)OCS + [H] (hydrogen atom) | 352 |
| C-H | O=C(Cc1[c]cccc1)OCS + [H] (hydrogen atom) | 473 |
| C-H | O=C(Cc1c[c]ccc1)OCS + [H] (hydrogen atom) | 472 |
| C-H | O=C(Cc1cc[c]cc1)OCS + [H] (hydrogen atom) | 473 |
| C-H | O=C(Cc1ccccc1)O[CH]S + [H] (hydrogen atom) | 405 |
| S-H | O=C(Cc1ccccc1)OC[S] + [H] (hydrogen atom) | 368 |

**O=C(Cc1ccccc1)OC[N+](=O)[O-]**

| bond | radicals formed | bond dissociation enthalpy (kJ/mol) |
| --- | --- | --- |
| C-C | O=[C]OC[N+](=O)[O-] + [CH2]c1ccccc1 (benzyl radical) | 353 |
| C-C | [CH2]C(=O)OC[N+](=O)[O-] + [c]1ccccc1 (phenyl radical) | 411 |
| C-O | O=[C]Cc1ccccc1 + [O]C[N+](=O)[O-] | 414 |
| C-O | [O]C(=O)Cc1ccccc1 + [CH2][N+](=O)[O-] | 366 |
| C-H | O=C([CH]c1ccccc1)OC[N+](=O)[O-] + [H] (hydrogen atom) | 350 |
| C-H | O=C(Cc1[c]cccc1)OC[N+](=O)[O-] + [H] (hydrogen atom) | 472 |
| C-H | O=C(Cc1c[c]ccc1)OC[N+](=O)[O-] + [H] (hydrogen atom) | 472 |
| C-H | O=C(Cc1cc[c]cc1)OC[N+](=O)[O-] + [H] (hydrogen atom) | 473 |
| C-H | O=C(Cc1ccccc1)O[CH][N+](=O)[O-] + [H] (hydrogen atom) | 416 |
| C-N | [CH2]OC(=O)Cc1ccccc1 + O=[N+][O-] | 247 |